**Conformers of Cc1csnc1[C@@](Br)(/N=N/[C@H]1CCCC[C@@H]1C(=O)O)c1ncon1, computed (gas phase, atoms numbered as in the SMILES, hydrogens last, ±0.1 kcal/mol)**

conformer: shape | energy above the lowest (kcal/mol)
- 1: N5-C6-C7-Br8 118°; C6-C7-N9-N10 -141°; N9-N10-C11-C12 87°; C15-C16-C17-O18 -96°; C16-C17-O19-H39 -178°; N10 on C11 equatorial; C17 on C16 equatorial | 0.00
- 2: N5-C6-C7-Br8 -102°; C6-C7-N9-N10 -127°; N9-N10-C11-C12 -131°; C15-C16-C17-O18 -85°; C16-C17-O19-H39 178°; N10 on C11 equatorial; C17 on C16 equatorial | 0.74
- 3: N5-C6-C7-Br8 115°; C6-C7-N9-N10 -142°; N9-N10-C11-C12 90°; C15-C16-C17-O18 96°; C16-C17-O19-H39 177°; N10 on C11 equatorial; C17 on C16 equatorial | 1.76
- 4: N5-C6-C7-Br8 -102°; C6-C7-N9-N10 -105°; N9-N10-C11-C12 131°; C15-C16-C17-O18 -125°; C16-C17-O19-H39 179°; N10 on C11 axial; C17 on C16 axial | 2.51
- 5: N5-C6-C7-Br8 11°; C6-C7-N9-N10 120°; N9-N10-C11-C12 118°; C15-C16-C17-O18 -24°; C16-C17-O19-H39 8°; N10 on C11 equatorial; C17 on C16 equatorial; hydrogen bond O19-H···N21 2.04 Å | 4.13